Distorted molecules: calculated positions (Å) and forces (eV/Å, ±0.009); atoms in the order of the SMILES, hydrogens last

CC(=O)O/C=C/C=C\C=C/CO:

Energy above the relaxed shape: 8.84 eV

atom	x (Å)	y (Å)	z (Å)	Fx (eV/Å)	Fy (eV/Å)	Fz (eV/Å)
C1	-5.17	-1.12	-0.73	-4.69	-13.38	-7.20
C2	-4.11	-0.87	-1.51	7.03	1.45	-0.84
O3	-3.91	-0.88	-2.69	-0.15	-0.02	0.08
O4	-3.09	-0.59	-0.52	2.30	-0.28	-2.56
C5	-1.63	-0.42	-1.12	-14.57	-3.53	-4.96
C6	-0.78	-0.06	-0.42	13.84	3.93	12.85
C7	0.67	0.34	-1.00	-8.81	-2.24	2.04
C8	1.67	0.55	-0.28	8.96	1.24	2.56
C9	1.96	0.42	1.30	-2.12	0.90	-5.14
C10	3.05	0.74	1.97	0.19	2.12	-7.42
C11	4.38	1.21	1.42	-6.52	-9.94	-3.98
O12	5.16	0.22	1.80	5.27	-4.59	2.96
H13	-5.09	-2.05	-0.15	0.80	0.48	-0.09
H14	-5.44	-0.51	-0.17	-4.11	9.68	8.26
H15	-6.07	-1.56	-1.45	1.75	1.83	1.59
H16	-1.79	-0.34	-2.11	0.04	-0.20	-3.32
H17	-0.85	-0.15	0.88	-0.12	0.44	-4.19
H18	0.46	0.47	-1.97	0.70	0.58	-3.62
H19	2.57	0.80	-1.04	-1.36	-0.25	2.30
H20	0.97	0.34	1.71	0.10	-0.72	1.13
H21	2.83	0.70	2.88	-0.40	-0.06	7.81
H22	4.50	1.09	0.38	-1.48	1.05	-1.77
H23	4.70	2.04	1.62	3.61	9.60	3.36
H24	4.95	-0.70	1.50	-0.24	1.91	0.14

Bond to hydrogen, length, relaxed length, force on H away from its neighbour:
C1–H13 1.10 1.09 -0.40
C1–H14 0.87 1.09 13.36
C1–H15 1.23 1.09 -2.86
C5–H16 1.01 1.08 3.24
C6–H17 1.30 1.08 -4.20
C7–H18 1.00 1.08 3.44
C8–H19 1.20 1.08 -2.52
C9–H20 1.07 1.08 0.39
C10–H21 0.94 1.08 7.68
C11–H22 1.05 1.09 1.46
C11–H23 0.91 1.08 10.74
O12–H24 0.99 0.96 -1.77

O/C=C/C=C/C=C\Br:

Energy above the relaxed shape: 0.94 eV

atom	x (Å)	y (Å)	z (Å)	Fx (eV/Å)	Fy (eV/Å)	Fz (eV/Å)
O1	1.49	-1.21	3.49	-0.19	-0.50	-1.81
C2	0.72	-0.38	2.60	3.11	-4.00	2.17
C3	0.62	-0.69	1.34	0.83	-0.66	-3.70
C4	-0.03	0.23	0.41	-0.32	0.73	4.88
C5	-0.22	0.06	-0.84	-1.10	0.30	-5.29
C6	-0.94	0.97	-1.77	0.23	0.98	5.04
C7	-1.18	0.88	-3.03	0.63	-1.32	-1.42
Br8	-0.53	-0.54	-4.05	0.17	-0.46	-0.44
H9	1.90	-1.99	2.98	-1.06	1.91	0.96
H10	0.35	0.38	3.16	-1.17	2.06	0.89
H11	1.20	-1.55	0.84	-1.09	1.27	1.22
H12	-0.49	1.08	0.90	0.02	0.32	-0.01
H13	0.18	-0.79	-1.30	0.65	-1.36	-0.67
H14	-1.37	1.83	-1.19	0.31	-0.55	-0.88
H15	-1.68	1.58	-3.59	-1.02	1.27	-0.92

Bond to hydrogen, length, relaxed length, force on H away from its neighbour:
O1–H9 1.02 0.96 -2.37
C2–H10 1.01 1.08 2.46
C3–H11 1.15 1.08 -2.03
C4–H12 1.08 1.09 0.24
C5–H13 1.05 1.09 1.65
C6–H14 1.12 1.09 -0.99
C7–H15 1.03 1.07 1.86